Bonds broken and formed (calculated, isolated molecules, 298.15 K, bond dissociation enthalpies in kcal/mol, ±0.4 kcal/mol):

CC(C)(Br)CN + methane, C -> CCC(C)(C)Br + ammonia, N
Broken: C-N in CC(C)(Br)CN 84.7, C-H in methane, C 104.7
Formed: C-C in CCC(C)(C)Br 87.4, N-H in ammonia, N 107.2
ΔH = 189.4 - 194.6 = -5.2 kcal/mol